# Bond dissociation enthalpy by substituent, computed (isolated molecules, 298.15 K, ±0.5 kcal/mol)

substituent: molecule; product; bond dissociation enthalpy (kcal/mol)
aminomethyl: CC(N)CCCN; CC(N)[CH]CCN + [H]; 99.4
nitro: CC(N)CC[N+](=O)[O-]; CC(N)[CH]C[N+](=O)[O-] + [H]; 99.9
acetyl: CC(=O)CCC(C)N; CC(=O)C[CH]C(C)N + [H]; 100.1
trifluoromethyl: CC(N)CCC(F)(F)F; CC(N)[CH]CC(F)(F)F + [H]; 100.4
acetamido: CC(=O)NCCC(C)N; CC(=O)NC[CH]C(C)N + [H]; 100.4

4-(trifluoromethyl)phenyl: O=C(NCF)Nc1ccc(C(F)(F)F)cc1; O=C([N]c1ccc(C(F)(F)F)cc1)NCF + [H]; 93.7
ethyl: CCNC(=O)NCF; CC[N]C(=O)NCF + [H]; 103.7
benzyl: O=C(NCF)NCc1ccccc1; O=C([N]Cc1ccccc1)NCF + [H]; 104.6
carboxymethyl: O=C(O)CNC(=O)NCF; O=C(O)C[N]C(=O)NCF + [H]; 105.8
H: NC(=O)NCF; [NH]C(=O)NCF + [H]; 109.2